Bonds broken and formed (computed, gas phase, 298.15 K, bond dissociation enthalpies in kcal/mol, ±0.4 kcal/mol)

COCC=CSC + [H][H] (hydrogen) → CSC=CCO + C (methane); broken O-C in COCC=CSC 83.6, H-H in [H][H] (hydrogen) 104.1; formed O-H in CSC=CCO 105.3, C-H in C (methane) 104.7; ΔH 187.7 - 210.0 = -22.3 kcal/mol